# Conformers (computed, gas phase, atoms numbered as in the SMILES, hydrogens last, machine-learned potential, ±0.4 kJ/mol)

## ON[C@H]1CCc2nnccc21

| conformer | shape | relative energy (kJ/mol) |
| --- | --- | --- |
| 1 | H12-O1-N2-C3 -125°; O1-N2-C3-C4 -178° | 0.0 |
| 2 | H12-O1-N2-C3 125°; O1-N2-C3-C4 176° | 0.2 |
| 3 | H12-O1-N2-C3 127°; O1-N2-C3-C4 59° | 2.2 |
| 4 | H12-O1-N2-C3 -126°; O1-N2-C3-C4 -171° | 2.3 |
| 5 | H12-O1-N2-C3 -125°; O1-N2-C3-C4 75° | 6.2 |

## CN[C@H](OCCOC)c1nc2ccccc2nc1N

| conformer | shape | relative energy (kJ/mol) |
| --- | --- | --- |
| 1 | C1-N2-C3-O4 -161°; N2-C3-O4-C5 66°; C3-O4-C5-C6 76°; O4-C5-C6-O7 57°; C5-C6-O7-C8 -177°; hydrogen bond N19-H···O4 2.23 Å; hydrogen bond N19-H···O7 2.15 Å | 0.0 |
| 2 | C1-N2-C3-O4 -60°; N2-C3-O4-C5 161°; C3-O4-C5-C6 -164°; O4-C5-C6-O7 71°; C5-C6-O7-C8 -176°; hydrogen bond N19-H···N2 2.16 Å | 9.2 |
| 3 | C1-N2-C3-O4 70°; N2-C3-O4-C5 55°; C3-O4-C5-C6 -179°; O4-C5-C6-O7 63°; C5-C6-O7-C8 -180°; hydrogen bond N19-H···O4 1.95 Å | 10.9 |
| 4 | C1-N2-C3-O4 -166°; N2-C3-O4-C5 62°; C3-O4-C5-C6 80°; O4-C5-C6-O7 -70°; C5-C6-O7-C8 -70°; hydrogen bond N19-H···O4 2.04 Å | 12.4 |
| 5 | C1-N2-C3-O4 60°; N2-C3-O4-C5 160°; C3-O4-C5-C6 172°; O4-C5-C6-O7 175°; C5-C6-O7-C8 177°; hydrogen bond N19-H···N2 2.15 Å | 13.0 |

## O=C(Nc1cncnc1[N+](=O)[O-])N[C@H]1C[C@H]2c3ccncc3[C@H]2C1

| conformer | shape | relative energy (kJ/mol) |
| --- | --- | --- |
| 1 | O1-C2-N3-C4 16°; C2-N3-C4-C5 -26°; N8-C9-N10-O11 -155°; O1-C2-N13-C14 -15°; C2-N13-C14-C15 -163°; hydrogen bond N3-H···O11 1.89 Å | 0.0 |
| 2 | O1-C2-N3-C4 0°; C2-N3-C4-C5 18°; N8-C9-N10-O11 -19°; O1-C2-N13-C14 -9°; C2-N13-C14-C15 172°; hydrogen bond N3-H···O12 1.86 Å | 3.0 |
| 3 | O1-C2-N3-C4 7°; C2-N3-C4-C5 -138°; N8-C9-N10-O11 -134°; O1-C2-N13-C14 -14°; C2-N13-C14-C15 178° | 18.1 |
| 4 | O1-C2-N3-C4 -3°; C2-N3-C4-C5 -14°; N8-C9-N10-O11 17°; O1-C2-N13-C14 7°; C2-N13-C14-C15 77°; hydrogen bond N3-H···O12 1.85 Å | 18.2 |
| 5 | O1-C2-N3-C4 2°; C2-N3-C4-C5 17°; N8-C9-N10-O11 162°; O1-C2-N13-C14 -7°; C2-N13-C14-C15 160°; hydrogen bond N3-H···O11 1.86 Å | 18.4 |

## O=C(Nc1cncnc1[N+](=O)[O-])N[C@H]1C[C@H]2c3ccncc3[C@@H]2C1

| conformer | shape | relative energy (kJ/mol) |
| --- | --- | --- |
| 1 | O1-C2-N3-C4 0°; C2-N3-C4-C5 -4°; N8-C9-N10-O11 -174°; O1-C2-N13-C14 -5°; C2-N13-C14-C15 163°; hydrogen bond N3-H···O11 1.83 Å | 0.0 |
| 2 | O1-C2-N3-C4 2°; C2-N3-C4-C5 -18°; N8-C9-N10-O11 -163°; O1-C2-N13-C14 -2°; C2-N13-C14-C15 -65°; hydrogen bond N3-H···O11 1.85 Å | 0.8 |
| 3 | O1-C2-N3-C4 0°; C2-N3-C4-C5 -10°; N8-C9-N10-O11 11°; O1-C2-N13-C14 0°; C2-N13-C14-C15 -67°; hydrogen bond N3-H···O12 1.83 Å | 0.9 |
| 4 | O1-C2-N3-C4 0°; C2-N3-C4-C5 8°; N8-C9-N10-O11 -10°; O1-C2-N13-C14 172°; C2-N13-C14-C15 169°; hydrogen bond N3-H···O12 1.83 Å | 1.9 |
| 5 | O1-C2-N3-C4 1°; C2-N3-C4-C5 -6°; N8-C9-N10-O11 11°; O1-C2-N13-C14 -7°; C2-N13-C14-C15 68°; hydrogen bond N3-H···O12 1.83 Å | 3.1 |